**Geometry (computed, isolated molecules, Å, at the energy minimum)**

42
C14H20F3N3O2
H -2.1878 1.6769 1.9827
C -0.7699 1.5868 -2.4161
H 0.0626 -0.7071 -1.9508
C -0.0526 -0.2130 0.1393
F 2.4243 -0.8844 4.2775
C 1.4916 -1.2384 1.7152
N -1.4323 2.7443 -2.6927
H -0.9727 4.5209 -3.7971
H -1.8095 -3.6418 -0.3933
H 1.5533 0.8219 2.3224
C -0.7139 -0.4569 -1.2199
F 1.9689 -2.9462 3.9130
O -1.4549 0.6655 -1.7043
F 0.6036 -1.7387 5.0605
C 0.4764 1.6406 -2.9906
H 2.3277 -1.9309 1.7709
H -2.3805 2.9218 -2.4201
C 1.4200 -1.7338 4.0206
C 1.9046 0.2273 1.4805
H -0.9730 -2.4774 1.4520
H 1.2550 -1.8281 -0.2835
N -0.3211 -2.6786 0.7032
C 1.2062 0.6617 0.1758
H 1.0074 1.7296 0.1386
H -0.7958 -0.1896 2.0424
H 2.9854 0.3407 1.4321
H 1.2414 0.8876 -2.9513
N -1.0668 0.1525 1.1314
H -2.5147 -1.2825 -0.4562
H 1.8335 0.4266 -0.6853
C -1.0538 -2.8741 -0.5504
C -0.6299 3.5590 -3.4645
C 0.5543 2.9045 -3.6569
C -1.7050 -1.6055 -1.1095
H -0.3416 -3.2705 -1.2797
H -1.7638 1.9403 0.2939
H -2.1204 -1.8075 -2.0976
H 1.3961 3.2796 -4.2115
H -0.5549 2.2002 1.5579
C -1.3946 1.5687 1.2452
C 0.5776 -1.5672 0.5389
O 0.7197 -1.3847 2.9372

Structure: CN[C@@]12CC[C@@H](OC(F)(F)F)[C@H]1NCC[C@H]2Oc1ccc[nH]1